# Vibrations of C[Si](C)(C)C/C=C\CN, C7H17NSi (calculated, gas phase, harmonic)

Vibrational wavenumbers, cm⁻¹: 39, 50, 58, 113, 149, 156, 170, 172, 183, 211, 222, 237, 271, 301, 376, 478, 567, 602, 676, 682, 686, 701, 715, 742, 794, 822, 848, 863, 875, 881, 904, 989, 1003, 1049, 1107, 1170, 1180, 1194, 1267, 1285, 1288, 1294, 1320, 1392, 1446, 1457, 1458, 1461, 1462, 1471, 1472, 1478, 1512, 1656, 1702, 3007, 3026, 3026, 3027, 3027, 3048, 3078, 3107, 3109, 3110, 3111, 3112, 3113, 3141, 3168, 3502, 3591
Zero-point energy: 142.9 kcal/mol
Entropy at 298.15 K (vibrations below 60 cm^-1 counted as 60): 482.7 J/(mol K)
Rotational constants (GHz): 2.335, 0.646, 0.614